Geometry (calculated, isolated molecules, Å, at the energy minimum)

31
C13H13N3O2
H 3.17 -1.16 0.53
N -2.36 -0.28 -1.14
C -0.18 -0.54 0.54
C 4.77 3.38 -0.37
H 4.53 4.41 -0.61
C -3.41 -0.22 -1.95
H -0.64 -2.03 2.51
H 5.34 2.92 -1.17
H -2.40 -2.19 2.32
H -1.06 1.39 0.24
N -3.52 -1.89 0.19
C 1.02 -1.25 0.63
N -1.40 -1.21 0.77
C 2.24 -0.61 0.47
O 4.66 0.83 0.16
C -2.47 -1.12 -0.09
H 1.00 -2.32 0.81
C -0.14 0.83 0.29
C 1.08 1.48 0.13
H -3.32 0.45 -2.79
H 1.11 2.54 -0.06
H -5.41 -2.43 -0.40
C -4.56 -1.80 -0.64
O 3.51 2.72 -0.21
H -5.41 -0.91 -2.41
C 3.60 1.40 0.06
C -1.44 -2.23 1.80
C -4.57 -0.97 -1.75
H 5.34 3.32 0.56
H -1.33 -3.24 1.40
C 2.28 0.76 0.21
SMILES: COC(=O)c1ccc(N(C)c2ncccn2)cc1